Bond dissociation enthalpies (calculated, isolated molecules, 298.15 K, from a machine-learned potential, ±2 kJ/mol):

OC(O)CC1CCC1

bond: radicals formed; bond dissociation enthalpy (kJ/mol)
C-C: O[CH]O + [CH2]C1CCC1; 378.1
C-C: [CH2]C(O)O + [CH]1CCC1; 383.5
C-H: O[C](O)CC1CCC1 + [H]; 400.8
C-H: OC(O)C[C]1CCC1 + [H]; 412.9
C-H: OC(O)[CH]C1CCC1 + [H]; 416.5
C-H: OC(O)CC1C[CH]C1 + [H]; 418.9
C-O: [OH] + O[CH]CC1CCC1; 419.4
C-H: OC(O)CC1[CH]CC1 + [H]; 421.4
O-H: [O]C(O)CC1CCC1 + [H]; 440.2

OC(O)CC1CO1

C-C: O[CH]O + [CH2]C1CO1; 379.3
C-H: O[C](O)CC1CO1 + [H]; 392.6
C-O: [OH] + O[CH]CC1CO1; 411.5
C-C: [CH2]C(O)O + [CH]1CO1; 414.2
C-H: OC(O)[CH]C1CO1 + [H]; 415.1
C-H: OC(O)C[C]1CO1 + [H]; 428.1
C-H: OC(O)CC1[CH]O1 + [H]; 436.2
O-H: [O]C(O)CC1CO1 + [H]; 449.1

OC(O)CS

C-S: [CH2]C(O)O + [SH]; 326.9
C-C: O[CH]O + [CH2]S; 365.2
S-H: OC(O)C[S] + [H]; 368.6
C-H: O[C](O)CS + [H]; 400.5
C-H: OC(O)[CH]S + [H]; 403.0
C-O: [OH] + O[CH]CS; 417.4
O-H: [O]C(O)CS + [H]; 453.4

OC(O)Cc1ccc(F)cc1

C-C: O[CH]O + [CH2]c1ccc(F)cc1; 335.8
C-H: OC(O)[CH]c1ccc(F)cc1 + [H]; 379.4
C-H: O[C](O)Cc1ccc(F)cc1 + [H]; 406.3
C-O: [OH] + O[CH]Cc1ccc(F)cc1; 420.1
C-C: [CH2]C(O)O + Fc1cc[c]cc1; 442.4
O-H: [O]C(O)Cc1ccc(F)cc1 + [H]; 446.1
C-H: OC(O)Cc1[c]cc(F)cc1 + [H]; 472.6
C-H: OC(O)Cc1c[c]c(F)cc1 + [H]; 481.3
C-F: OC(O)Cc1cc[c]cc1 + [F]; 529.6

OC(O)Cc1ccco1

C-C: O[CH]O + [CH2]c1ccco1; 319.9
C-H: OC(O)[CH]c1ccco1 + [H]; 382.5
C-H: O[C](O)Cc1ccco1 + [H]; 398.1
C-O: [OH] + O[CH]Cc1ccco1; 417.4
O-H: [O]C(O)Cc1ccco1 + [H]; 445.1
C-C: [CH2]C(O)O + [c]1ccco1; 475.6
C-H: OC(O)Cc1c[c]co1 + [H]; 501.7
C-H: OC(O)Cc1cc[c]o1 + [H]; 502.2
C-H: OC(O)Cc1[c]cco1 + [H]; 502.6

OC(O)Cc1cccs1

C-C: O[CH]O + [CH2]c1cccs1; 324.4
C-H: OC(O)[CH]c1cccs1 + [H]; 366.7
C-H: O[C](O)Cc1cccs1 + [H]; 400.0
C-O: [OH] + O[CH]Cc1cccs1; 418.5
O-H: [O]C(O)Cc1cccs1 + [H]; 448.6
C-C: [CH2]C(O)O + [c]1cccs1; 460.6
C-H: OC(O)Cc1[c]ccs1 + [H]; 482.6
C-H: OC(O)Cc1c[c]cs1 + [H]; 483.2
C-H: OC(O)Cc1cc[c]s1 + [H]; 491.4